Conformers (calculated, isolated molecules, atoms numbered as in the SMILES, hydrogens last, ±0.4 kJ/mol):

CC[C@@H]1CN(CN)CCO1

conformer  shape                                                                                             energy above the lowest (kJ/mol)
1          C1-C2-C3-C4 -177°; C4-N5-C6-N7 169°; N5-C6-N7-H21 71°; C2 on C3 equatorial; C6 on N5 equatorial   0.00
2          C1-C2-C3-C4 -176°; C4-N5-C6-N7 70°; N5-C6-N7-H21 48°; C2 on C3 equatorial; C6 on N5 equatorial    0.13
3          C1-C2-C3-C4 -176°; C4-N5-C6-N7 67°; N5-C6-N7-H21 -171°; C2 on C3 equatorial; C6 on N5 equatorial  1.95
4          C1-C2-C3-C4 -63°; C4-N5-C6-N7 69°; N5-C6-N7-H21 48°; C2 on C3 equatorial; C6 on N5 equatorial     2.22
5          C1-C2-C3-C4 62°; C4-N5-C6-N7 -63°; N5-C6-N7-H21 60°; C2 on C3 equatorial; C6 on N5 equatorial     5.69

CC[C@@H](COC(F)(F)F)C(=O)O

conformer  shape                                                                                          energy above the lowest (kJ/mol)
1          C1-C2-C3-C4 179°; C2-C3-C4-O5 -176°; C3-C4-O5-C6 -176°; C4-O5-C6-F7 -180°; C2-C3-C10-O11 -69°  0.00
2          C1-C2-C3-C4 -61°; C2-C3-C4-O5 -58°; C3-C4-O5-C6 172°; C4-O5-C6-F7 58°; C2-C3-C10-O11 -118°     0.02
3          C1-C2-C3-C4 176°; C2-C3-C4-O5 -65°; C3-C4-O5-C6 176°; C4-O5-C6-F7 -60°; C2-C3-C10-O11 -76°     2.51
4          C1-C2-C3-C4 70°; C2-C3-C4-O5 -173°; C3-C4-O5-C6 -176°; C4-O5-C6-F7 -179°; C2-C3-C10-O11 -86°   2.72
5          C1-C2-C3-C4 -60°; C2-C3-C4-O5 -53°; C3-C4-O5-C6 -98°; C4-O5-C6-F7 58°; C2-C3-C10-O11 -117°     3.33